## Conformers (computed, gas phase, atoms numbered as in the SMILES, hydrogens last, ±0.1 kcal/mol)

### NCC[C@@H](C=O)C(=O)NCN

| conformer | shape | relative energy (kcal/mol) |
| --- | --- | --- |
| 1 | H12-N1-C2-C3 81°; N1-C2-C3-C4 58°; C2-C3-C4-C5 -72°; C3-C4-C5-O6 152°; C3-C4-C7-O8 35°; hydrogen bond N9-H···O6 1.90 Å | 0.00 |
| 2 | H12-N1-C2-C3 -76°; N1-C2-C3-C4 -59°; C2-C3-C4-C5 73°; C3-C4-C5-O6 -157°; C3-C4-C7-O8 10°; hydrogen bond N9-H···O6 2.21 Å | 1.36 |
| 3 | H12-N1-C2-C3 -157°; N1-C2-C3-C4 59°; C2-C3-C4-C5 -70°; C3-C4-C5-O6 149°; C3-C4-C7-O8 36°; hydrogen bond N9-H···O6 1.89 Å | 1.51 |
| 4 | H12-N1-C2-C3 63°; N1-C2-C3-C4 50°; C2-C3-C4-C5 52°; C3-C4-C5-O6 91°; C3-C4-C7-O8 80°; hydrogen bond N9-H···O6 1.97 Å | 1.91 |
| 5 | H12-N1-C2-C3 66°; N1-C2-C3-C4 -179°; C2-C3-C4-C5 -67°; C3-C4-C5-O6 128°; C3-C4-C7-O8 50°; hydrogen bond N9-H···O6 1.93 Å | 2.06 |

### C[C@@H]1C[C@@H]2[C@@H](CC[C@H](NO)N2C#N)C[C@@H]1SCC#CF

| conformer | shape | relative energy (kcal/mol) |
| --- | --- | --- |
| 1 | C7-C8-N9-O10 153°; C8-N9-O10-H35 108°; C14-C15-S16-C17 177°; C15-S16-C17-C18 -55°; C1 on C2 axial; N11 on C4 equatorial; C6 on C5 axial; S16 on C15 equatorial | 0.00 |
| 2 | C7-C8-N9-O10 -64°; C8-N9-O10-H35 127°; C14-C15-S16-C17 178°; C15-S16-C17-C18 -55°; C1 on C2 axial; N11 on C4 equatorial; C6 on C5 axial; S16 on C15 equatorial | 0.74 |
| 3 | C7-C8-N9-O10 -48°; C8-N9-O10-H35 -113°; C14-C15-S16-C17 178°; C15-S16-C17-C18 -55°; C1 on C2 axial; N11 on C4 equatorial; C6 on C5 axial; S16 on C15 equatorial | 1.26 |
| 4 | C7-C8-N9-O10 -65°; C8-N9-O10-H35 -51°; C14-C15-S16-C17 169°; C15-S16-C17-C18 83°; C1 on C2 axial; N11 on C4 equatorial; C6 on C5 axial; S16 on C15 equatorial; hydrogen bond O10-H···N11 2.30 Å | 2.26 |
| 5 | C7-C8-N9-O10 -64°; C8-N9-O10-H35 127°; C14-C15-S16-C17 -41°; C15-S16-C17-C18 83°; C1 on C2 axial; N11 on C4 equatorial; C6 on C5 axial; S16 on C15 equatorial | 3.53 |

### C[C@@H]1C[C@@H]2[C@H](CC[C@H](NO)N2C#N)C[C@H]1SCC#CF

| conformer | shape | relative energy (kcal/mol) |
| --- | --- | --- |
| 1 | C7-C8-N9-O10 -65°; C8-N9-O10-H35 126°; C14-C15-S16-C17 -163°; C15-S16-C17-C18 60°; C1 on C2 axial; N11 on C4 equatorial; C6 on C5 equatorial; S16 on C15 axial | 0.00 |
| 2 | C7-C8-N9-O10 -65°; C8-N9-O10-H35 127°; C14-C15-S16-C17 -61°; C15-S16-C17-C18 -54°; C1 on C2 axial; N11 on C4 equatorial; C6 on C5 equatorial; S16 on C15 axial | 0.21 |
| 3 | C7-C8-N9-O10 -48°; C8-N9-O10-H35 -117°; C14-C15-S16-C17 -161°; C15-S16-C17-C18 61°; C1 on C2 axial; N11 on C4 equatorial; C6 on C5 equatorial; S16 on C15 axial | 1.07 |
| 4 | C7-C8-N9-O10 -65°; C8-N9-O10-H35 126°; C14-C15-S16-C17 -100°; C15-S16-C17-C18 63°; C1 on C2 axial; N11 on C4 equatorial; C6 on C5 equatorial; S16 on C15 axial | 1.09 |
| 5 | C7-C8-N9-O10 -65°; C8-N9-O10-H35 126°; C14-C15-S16-C17 -161°; C15-S16-C17-C18 176°; C1 on C2 axial; N11 on C4 equatorial; C6 on C5 equatorial; S16 on C15 axial | 1.55 |

### C[C@@H]1C[C@H]2[C@@H](CC[C@@H](NO)N2C#N)C[C@H]1SCC#CF

| conformer | shape | relative energy (kcal/mol) |
| --- | --- | --- |
| 1 | C7-C8-N9-O10 -161°; C8-N9-O10-H35 -116°; C14-C15-S16-C17 84°; C15-S16-C17-C18 -66°; C1 on C2 equatorial; N11 on C4 equatorial; C6 on C5 equatorial; S16 on C15 equatorial | 0.00 |
| 2 | C7-C8-N9-O10 48°; C8-N9-O10-H35 116°; C14-C15-S16-C17 -137°; C15-S16-C17-C18 60°; C1 on C2 equatorial; N11 on C4 equatorial; C6 on C5 equatorial; S16 on C15 equatorial | 0.31 |
| 3 | C7-C8-N9-O10 65°; C8-N9-O10-H35 -126°; C14-C15-S16-C17 -70°; C15-S16-C17-C18 -175°; C1 on C2 equatorial; N11 on C4 equatorial; C6 on C5 equatorial; S16 on C15 equatorial | 0.52 |
| 4 | C7-C8-N9-O10 65°; C8-N9-O10-H35 -127°; C14-C15-S16-C17 73°; C15-S16-C17-C18 -173°; C1 on C2 equatorial; N11 on C4 equatorial; C6 on C5 equatorial; S16 on C15 equatorial | 0.59 |
| 5 | C7-C8-N9-O10 -75°; C8-N9-O10-H35 126°; C14-C15-S16-C17 -59°; C15-S16-C17-C18 -54°; C1 on C2 equatorial; N11 on C4 equatorial; C6 on C5 equatorial; S16 on C15 equatorial | 0.67 |

### CSC(=O)CC(C)=O

| conformer | shape | relative energy (kcal/mol) |
| --- | --- | --- |
| 1 | C1-S2-C3-O4 1°; S2-C3-C5-C6 109°; C3-C5-C6-C7 76° | 0.00 |
| 2 | C1-S2-C3-O4 0°; S2-C3-C5-C6 116°; C3-C5-C6-C7 78° | 0.09 |
| 3 | C1-S2-C3-O4 1°; S2-C3-C5-C6 90°; C3-C5-C6-C7 44° | 0.36 |
| 4 | C1-S2-C3-O4 3°; S2-C3-C5-C6 94°; C3-C5-C6-C7 176° | 1.25 |

### O=C(/C=C\C(F)F)OCCc1ccccc1

| conformer | shape | relative energy (kcal/mol) |
| --- | --- | --- |
| 1 | O1-C2-C3-C4 -28°; C3-C4-C5-F6 -133°; O1-C2-O8-C9 8°; C2-O8-C9-C10 97°; O8-C9-C10-C11 -60° | 0.00 |
| 2 | O1-C2-C3-C4 2°; C3-C4-C5-F6 -116°; O1-C2-O8-C9 1°; C2-O8-C9-C10 82°; O8-C9-C10-C11 178° | 0.49 |
| 3 | O1-C2-C3-C4 4°; C3-C4-C5-F6 124°; O1-C2-O8-C9 1°; C2-O8-C9-C10 78°; O8-C9-C10-C11 54° | 0.74 |
| 4 | O1-C2-C3-C4 0°; C3-C4-C5-F6 123°; O1-C2-O8-C9 0°; C2-O8-C9-C10 -180°; O8-C9-C10-C11 -180° | 0.90 |
| 5 | O1-C2-C3-C4 8°; C3-C4-C5-F6 125°; O1-C2-O8-C9 -1°; C2-O8-C9-C10 -171°; O8-C9-C10-C11 65° | 1.00 |